Bond strengths (computed, isolated molecules, 298.15 K, some bonds left out, from a machine-learned potential, ±0.5 kcal/mol)

CCc1ncccc1CO:

bond,radicals formed,bond dissociation enthalpy (kcal/mol)
C-H,CCc1nc[c]cc1CO + [H],113.4
C-H,CCc1ncc[c]c1CO + [H],111.7
C-H,CCc1n[c]ccc1CO + [H],107.1
O-H,CCc1ncccc1C[O] + [H],104.9
C-H,[CH2]Cc1ncccc1CO + [H],101.5
C-C,CCc1[c]cccn1 + [CH2]O,98.4
C-C,[CH2]C + OCc1[c]nccc1,97.9
C-H,C[CH]c1ncccc1CO + [H],87.6
C-H,CCc1ncccc1[CH]O + [H],83.0
C-O,[CH2]c1cccnc1CC + [OH],81.4
C-C,[CH3] + [CH2]c1ncccc1CO,78.7

CCc1ncccc1O:

bond,radicals formed,bond dissociation enthalpy (kcal/mol)
C-H,CCc1nc[c]cc1O + [H],113.1
C-H,CCc1ncc[c]c1O + [H],112.6
C-O,CCc1[c]cccn1 + [OH],110.6
C-H,CCc1n[c]ccc1O + [H],108.2
C-H,[CH2]Cc1ncccc1O + [H],100.3
C-C,[CH2]C + Oc1[c]nccc1,97.5
O-H,CCc1ncccc1[O] + [H],86.3
C-C,[CH3] + [CH2]c1ncccc1O,78.3

CN(C)c1ccccn1:

bond,radicals formed,bond dissociation enthalpy (kcal/mol)
C-H,CN(C)c1cc[c]cn1 + [H],114.6
C-H,CN(C)c1c[c]ccn1 + [H],111.6
C-H,CN(C)c1[c]cccn1 + [H],111.1
C-H,CN(C)c1ccc[c]n1 + [H],106.6
C-N,C[N]C + [c]1ccccn1,95.9
C-H,[CH2]N(C)c1ccccn1 + [H],90.4
C-N,[CH3] + C[N]c1ccccn1,73.9

CN(C)c1cccnc1:

bond,radicals formed,bond dissociation enthalpy (kcal/mol)
C-H,CN(C)c1c[c]cnc1 + [H],112.4
C-H,CN(C)c1[c]ccnc1 + [H],110.7
C-H,CN(C)c1cc[c]nc1 + [H],108.3
C-H,CN(C)c1[c]nccc1 + [H],104.2
C-N,C[N]C + [c]1cccnc1,94.6
C-H,[CH2]N(C)c1cccnc1 + [H],90.2
C-N,[CH3] + C[N]c1cccnc1,70.0

CN(C)c1cccnc1C(=O)N=[N+]=[N-]:

bond,radicals formed,bond dissociation enthalpy (kcal/mol)
C-H,CN(C)c1c[c]cnc1C(=O)N=[N+]=[N-] + [H],111.4
C-H,CN(C)c1[c]ccnc1C(=O)N=[N+]=[N-] + [H],110.6
C-H,CN(C)c1cc[c]nc1C(=O)N=[N+]=[N-] + [H],107.3
C-N,C[N]C + [N-]=[N+]=NC(=O)c1[c]cccn1,91.7
C-C,CN(C)c1[c]nccc1 + [N-]=[N+]=N[C]=O,89.2
C-H,[CH2]N(C)c1cccnc1C(=O)N=[N+]=[N-] + [H],89.2
C-N,CN(C)c1cccnc1[C]=O + [N]=[N+]=[N-],76.4
C-N,[CH3] + C[N]c1cccnc1C(=O)N=[N+]=[N-],70.2

CN(C)c1cccnc1C(=O)OO:

bond,radicals formed,bond dissociation enthalpy (kcal/mol)
C-H,CN(C)c1c[c]cnc1C(=O)OO + [H],112.5
C-H,CN(C)c1[c]ccnc1C(=O)OO + [H],111.8
C-H,CN(C)c1cc[c]nc1C(=O)OO + [H],108.7
O-H,CN(C)c1cccnc1C(=O)O[O] + [H],96.5
C-N,C[N]C + O=C(OO)c1[c]cccn1,93.1
C-H,[CH2]N(C)c1cccnc1C(=O)OO + [H],90.3
C-O,CN(C)c1cccnc1[C]=O + [O]O,80.6
C-N,[CH3] + C[N]c1cccnc1C(=O)OO,70.6
O-O,CN(C)c1cccnc1C([O])=O + [OH],40.0